Computed bond lengths and angles of C#CCCOC(=O)Cc1cccs1 (gas phase, atoms numbered as in the SMILES, hydrogens last)

bond: length (Å)
C1#C2: 1.205
C2-C3: 1.460
C3-C4: 1.523
C4-O5: 1.435
O5-C6: 1.345
C6=O7: 1.203
C6-C8: 1.511
C8-C9: 1.500
C9:C10: 1.367
C10:C11: 1.422
C11:C12: 1.365
C12:S13: 1.713
S13:C9: 1.721
C1-H14: 1.061
C3-H15: 1.090
C3-H16: 1.090
C4-H17: 1.086
C4-H18: 1.087
C8-H19: 1.087
C8-H20: 1.089
C10-H21: 1.080
C11-H22: 1.079
C12-H23: 1.077

angle: value (degrees)
C1-C2-C3: 177.8
C2-C3-C4: 110.5
C3-C4-O5: 110.1
C4-O5-C6: 115.6
O5-C6-O7: 124.3
O5-C6-C8: 110.6
O7-C6-C8: 125.1
C6-C8-C9: 110.3
C8-C9-C10: 127.2
C8-C9-S13: 121.9
C10-C9-S13: 110.9
C9-C10-C11: 113.0
C10-C11-C12: 112.3
C11-C12-S13: 111.7